## Acidities (calculated, isolated molecules, 298.15 K, ±0.6 kcal/mol)

### CS(=O)(=O)C1CC(S(C)(=O)=O)C(=O)O1

| ion formed | atom | deprotonation enthalpy (kcal/mol) |
| --- | --- | --- |
| CS(=O)(=O)[C-]1CC(S(C)(=O)=O)OC1=O | C | 329.3 |
| [CH2-]S(=O)(=O)C1CC(S(C)(=O)=O)C(=O)O1 | C | 348.3 |
| [CH2-]S(=O)(=O)C1CC(S(C)(=O)=O)OC1=O | C | 350.3 |
| CS(=O)(=O)[C-]1CC(S(C)(=O)=O)C(=O)O1 | C | 352.0 |

### CS(=O)(=O)C1CC(S)OC1=O

| ion formed | atom | deprotonation enthalpy (kcal/mol) |
| --- | --- | --- |
| CS(=O)(=O)C1CC([S-])OC1=O | S | 328.5 |
| CS(=O)(=O)[C-]1CC(S)OC1=O | C | 337.1 |
| [CH2-]S(=O)(=O)C1CC(S)OC1=O | C | 352.7 |

### CS(=O)(=O)C1CC(c2ccccc2)OC1=O

| ion formed | atom | deprotonation enthalpy (kcal/mol) |
| --- | --- | --- |
| CS(=O)(=O)[C-]1CC(c2ccccc2)OC1=O | C | 339.4 |
| [CH2-]S(=O)(=O)C1CC(c2ccccc2)OC1=O | C | 355.8 |

### CS(=O)(=O)C1CCC(=O)O1

| ion formed | atom | deprotonation enthalpy (kcal/mol) |
| --- | --- | --- |
| CS(=O)(=O)C1C[CH-]C(=O)O1 | C | 353.3 |
| [CH2-]S(=O)(=O)C1CCC(=O)O1 | C | 356.2 |
| CS(=O)(=O)[C-]1CCC(=O)O1 | C | 361.9 |